Computed conformers (gas phase, atoms numbered as in the SMILES, hydrogens last, ±0.1 kcal/mol)

C[C@]1([N+](=O)[O-])[C@@H](F)[C@@]1(F)OC(F)(F)F:

conformer: shape | ΔE (kcal/mol)
1: C1-C2-N3-O4 -92°; C6-C8-O10-C11 -84°; C8-O10-C11-F12 156° | 0.00
2: C1-C2-N3-O4 -63°; C6-C8-O10-C11 161°; C8-O10-C11-F12 -21° | 0.59

C[C@]1([N+](=O)[O-])[C@H](/N=N\[C@@H]2S[C@@]2(NN)[C@@H](C=O)CNN)[C@H]1S(C)(=O)=O:

1: C1-C2-N3-O4 -105°; C2-C6-N7-N8 -147°; N7-N8-C9-S10 -136°; S10-C11-N12-N13 -157°; C11-N12-N13-H31 68° | 0.00
2: C1-C2-N3-O4 -104°; C2-C6-N7-N8 95°; N7-N8-C9-S10 -166°; S10-C11-N12-N13 -33°; C11-N12-N13-H31 -37°; hydrogen bond N13-H···N8 2.17 Å | 8.06
3: C1-C2-N3-O4 -107°; C2-C6-N7-N8 86°; N7-N8-C9-S10 -121°; S10-C11-N12-N13 -140°; C11-N12-N13-H31 90° | 8.81

C[C@]1([N+](=O)[O-])[C@@H](/N=N/[C@@H]2S[C@]2(NN)[C@H](C=O)CNN)[C@H]1S(C)(=O)=O:

1: C1-C2-N3-O4 72°; C2-C6-N7-N8 -145°; N7-N8-C9-S10 -143°; S10-C11-N12-N13 -69°; C11-N12-N13-H31 -164° | 0.00
2: C1-C2-N3-O4 -95°; C2-C6-N7-N8 -145°; N7-N8-C9-S10 2°; S10-C11-N12-N13 47°; C11-N12-N13-H31 -63°; hydrogen bond N12-H···O16 2.18 Å | 2.04
3: C1-C2-N3-O4 -97°; C2-C6-N7-N8 -143°; N7-N8-C9-S10 10°; S10-C11-N12-N13 47°; C11-N12-N13-H31 -171°; hydrogen bond N12-H···O16 2.20 Å | 2.52
4: C1-C2-N3-O4 -109°; C2-C6-N7-N8 -147°; N7-N8-C9-S10 -26°; S10-C11-N12-N13 -68°; C11-N12-N13-H31 40° | 3.40
5: C1-C2-N3-O4 -84°; C2-C6-N7-N8 -155°; N7-N8-C9-S10 -152°; S10-C11-N12-N13 122°; C11-N12-N13-H31 142°; hydrogen bond N18-H···O16 2.23 Å | 4.88

C[C@]1([N+](=O)[O-])[C@@H](/N=N/[C@@H]2S[C@]2(NN)[C@@H](C=O)CNN)[C@H]1S(C)(=O)=O:

1: C1-C2-N3-O4 -95°; C2-C6-N7-N8 -148°; N7-N8-C9-S10 -147°; S10-C11-N12-N13 137°; C11-N12-N13-H31 147°; hydrogen bond N19-H···O23 2.24 Å | 0.00
2: C1-C2-N3-O4 -94°; C2-C6-N7-N8 -175°; N7-N8-C9-S10 -162°; S10-C11-N12-N13 150°; C11-N12-N13-H31 83° | 2.24
3: C1-C2-N3-O4 69°; C2-C6-N7-N8 -142°; N7-N8-C9-S10 -153°; S10-C11-N12-N13 138°; C11-N12-N13-H31 148° | 2.37
4: C1-C2-N3-O4 -92°; C2-C6-N7-N8 -166°; N7-N8-C9-S10 -144°; S10-C11-N12-N13 -69°; C11-N12-N13-H31 -43° | 2.48
5: C1-C2-N3-O4 117°; C2-C6-N7-N8 -158°; N7-N8-C9-S10 -157°; S10-C11-N12-N13 134°; C11-N12-N13-H31 141°; hydrogen bond N19-H···O24 2.25 Å | 3.47